# Conformers (computed, gas phase, atoms numbered as in the SMILES, hydrogens last, ±0.004 eV)

## F/C=C(/C1CCC1)C1CC1

conformer: shape | energy above the lowest (eV)
- 1: C2-C3-C4-C5 -117°; C2-C3-C8-C9 -110° | 0.000
- 2: C2-C3-C4-C5 131°; C2-C3-C8-C9 -101° | 0.010
- 3: C2-C3-C4-C5 5°; C2-C3-C8-C9 -109° | 0.012
- 4: C2-C3-C4-C5 55°; C2-C3-C8-C9 -145° | 0.041

## F/C=C(/c1ccco1)C1CC1

- 1: C2-C3-C4-C5 -178°; C2-C3-C9-C10 112° | 0.000
- 2: C2-C3-C4-C5 38°; C2-C3-C9-C10 -48° | 0.092

## FC/C(=C/[SiH3])C1CC1

- 1: F1-C2-C3-C4 -2°; C2-C3-C6-C7 66° | 0.000
- 2: F1-C2-C3-C4 0°; C2-C3-C6-C7 -144° | 0.109

## FC/C(=C/c1ccc(F)cc1)C1CC1

- 1: F1-C2-C3-C4 110°; C3-C4-C5-C6 146°; C2-C3-C12-C13 10° | 0.000
- 2: F1-C2-C3-C4 -3°; C3-C4-C5-C6 146°; C2-C3-C12-C13 64° | 0.012
- 3: F1-C2-C3-C4 -119°; C3-C4-C5-C6 -37°; C2-C3-C12-C13 66° | 0.016

## FC/C(=C\c1ccc(F)cc1)C1CC1

- 1: F1-C2-C3-C4 97°; C3-C4-C5-C6 -39°; C2-C3-C12-C13 82° | 0.000
- 2: F1-C2-C3-C4 -97°; C3-C4-C5-C6 42°; C2-C3-C12-C13 155° | 0.006

## FC/C=C(/CF)C1CC1

- 1: F1-C2-C3-C4 -107°; C3-C4-C5-F6 121°; C3-C4-C7-C8 45° | 0.000
- 2: F1-C2-C3-C4 -132°; C3-C4-C5-F6 -2°; C3-C4-C7-C8 -121° | 0.015
- 3: F1-C2-C3-C4 139°; C3-C4-C5-F6 123°; C3-C4-C7-C8 45° | 0.020
- 4: F1-C2-C3-C4 -50°; C3-C4-C5-F6 -119°; C3-C4-C7-C8 -124° | 0.096
- 5: F1-C2-C3-C4 137°; C3-C4-C5-F6 -122°; C3-C4-C7-C8 -44° | 0.099